Computed isomers (gas phase, 298.15 K)

C6H13NO2Si (±0.2 kcal/mol)

isomer: relative enthalpy (kcal/mol)
CN(C)[C@@H](O)/C=C/C(=O)[SiH3]: 0.0
CN(C)[C@@H](O)/C=C\C(=O)[SiH3]: 0.1

C9H12O4 (±0.2 kcal/mol)

O=C(O)CCOC(=O)/C=C/C1CC1: 0.0
O=C(O)CCOC(=O)/C=C\C1CC1: 0.2

C14H13F3 (±0.3 kcal/mol)

Cc1ccc(/C=C/C=C/C=C/C(F)(F)F)cc1: 0.0
Cc1ccc(/C=C/C=C\C=C\C(F)(F)F)cc1: 1.5
Cc1ccc(/C=C/C=C/C=C\C(F)(F)F)cc1: 2.0
Cc1ccc(/C=C/C=C\C=C/C(F)(F)F)cc1: 3.9

C13H17NO2 (±0.3 kcal/mol)

Cc1ccc([C@@H]2C(=O)OC[C@H]2N(C)C)cc1: 0.0
Cc1ccc([C@@H]2C(=O)OC[C@@H]2N(C)C)cc1: 2.3

C18H30N4 (±0.3 kcal/mol)

c1n[nH]cc1C[C@@H]1CCN(CCC[C@@H]2CC[C@H]3NCC[C@@H]23)C1: 0.0
c1n[nH]cc1C[C@@H]1CCN(CCC[C@@H]2CC[C@@H]3NCC[C@H]23)C1: 0.4
c1n[nH]cc1C[C@@H]1CCN(CCC[C@H]2CC[C@@H]3NCC[C@@H]23)C1: 10.7
c1n[nH]cc1C[C@@H]1CCN(CCC[C@@H]2CC[C@H]3NCC[C@H]23)C1: 11.8

C9H9N (±0.5 kcal/mol)

C#Cc1ccc(CC)nc1: 0.0
C#Cc1ccc(CN)cc1: 1.9
C#Cc1cccc(NC)c1: 3.3
C#CCNc1ccccc1: 8.0
CC#C/C=C\C=C\CC#N: 23.5

C10H11N7O (±0.3 kcal/mol)

C#C[C@@H]1CN[C@H](Nc2nnc(NO)c(C#N)n2)C1: 0.0
C#C[C@@H]1CN[C@@H](Nc2nnc(NO)c(C#N)n2)C1: 1.6

C6H8F4O2 (±0.5 kcal/mol)

CC(=O)O[C@@H](CCF)C(F)(F)F: 0.0
CC(=O)CC[C@@H](F)OC(F)(F)F: 1.8
O=C(CC(F)F)C[C@@H](O)C(F)F: 15.3